**Bonds broken and formed, calculated (isolated molecules, 298.15 K, bond dissociation enthalpies in kcal/mol, ±0.5 kcal/mol)**

C1CC2CNCOC2O1 + ClCl → ClC12CCOC1OCNC2 + Cl; broken C-H in C1CC2CNCOC2O1 99.1, Cl-Cl in ClCl 57.8; formed C-Cl in ClC12CCOC1OCNC2 86.2, H-Cl in Cl 103.0; ΔH 156.9 - 189.2 = -32.3 kcal/mol

CC(=O)NC=CC(=O)OCCCl + ClCl → CC(=O)NC=CC(=O)OCC(Cl)Cl + Cl; broken C-H in CC(=O)NC=CC(=O)OCCCl 97.5, Cl-Cl in ClCl 57.8; formed C-Cl in CC(=O)NC=CC(=O)OCC(Cl)Cl 78.9, H-Cl in Cl 103.0; ΔH 155.3 - 181.9 = -26.6 kcal/mol

CC(C)S(C)(=O)=O + ClCl → CC(C)(Cl)S(C)(=O)=O + Cl; broken C-H in CC(C)S(C)(=O)=O 97.0, Cl-Cl in ClCl 57.8; formed C-Cl in CC(C)(Cl)S(C)(=O)=O 80.4, H-Cl in Cl 103.0; ΔH 154.8 - 183.4 = -28.6 kcal/mol

CCCCSC + S → CSCCS + CC; broken C-C in CCCCSC 87.6, S-H in S 90.9; formed C-S in CSCCS 74.3, C-H in CC 101.0; ΔH 178.5 - 175.3 = 3.2 kcal/mol

CS(=O)(=O)c1cccc(C(=O)NCF)c1 + [H][H] → CS(=O)(=O)c1cccc(C=O)c1 + NCF; broken C-N in CS(=O)(=O)c1cccc(C(=O)NCF)c1 96.3, H-H in [H][H] 104.1; formed C-H in CS(=O)(=O)c1cccc(C=O)c1 91.5, N-H in NCF 104.0; ΔH 200.4 - 195.5 = 4.9 kcal/mol

N#Cc1coc(Cl)n1 + Br → N#Cc1coc(Br)n1 + Cl; broken C-Cl in N#Cc1coc(Cl)n1 99.7, Br-H in Br 87.2; formed C-Br in N#Cc1coc(Br)n1 84.4, Cl-H in Cl 103.0; ΔH 186.9 - 187.4 = -0.5 kcal/mol